Relaxed molecules, computed positions (Å). Atoms in the order of the SMILES, hydrogens last

C1: at (-4.948, -0.133, -1.060)
C2: at (-3.806, 0.817, -0.811)
O3: at (-3.681, 1.404, 0.240)
C4: at (-2.823, 0.997, -1.950)
C5: at (-1.606, 1.842, -1.584)
C6: at (-0.715, 1.161, -0.594)
C7: at (0.529, 0.758, -0.877)
C8: at (1.450, 0.078, 0.042)
C9: at (1.058, -0.401, 1.297)
C10: at (1.966, -1.028, 2.135)
C11: at (3.289, -1.188, 1.731)
C12: at (4.269, -1.902, 2.609)
F13: at (3.898, -1.891, 3.894)
F14: at (5.491, -1.356, 2.541)
F15: at (4.406, -3.191, 2.257)
C16: at (3.697, -0.728, 0.485)
C17: at (2.780, -0.103, -0.348)
H18: at (-4.566, -1.156, -1.067)
H19: at (-5.399, 0.047, -2.035)
H20: at (-5.691, -0.032, -0.276)
H21: at (-2.522, 0.009, -2.305)
H22: at (-3.375, 1.457, -2.775)
H23: at (-1.958, 2.786, -1.165)
H24: at (-1.043, 2.067, -2.490)
H25: at (-1.137, 0.999, 0.390)
H26: at (0.927, 0.958, -1.866)
H27: at (0.034, -0.291, 1.623)
H28: at (1.652, -1.390, 3.102)
H29: at (4.724, -0.850, 0.173)
H30: at (3.100, 0.260, -1.316)

Bonds of each atom but hydrogen, with their lengths:
C1: C2 1.506, H18 1.092, H19 1.089, H20 1.085
C2: C1 1.506, O3 1.210, C4 1.515
O3: C2 1.210
C4: C2 1.515, C5 1.526, H21 1.092, H22 1.094
C5: C4 1.526, C6 1.496, H23 1.091, H24 1.090
C6: C5 1.496, C7 1.338, H25 1.083
C7: C6 1.338, C8 1.468, H26 1.085
C8: C7 1.468, C9 1.399, C17 1.398
C9: C8 1.399, C10 1.386, H27 1.080
C10: C9 1.386, C11 1.393, H28 1.079
C11: C10 1.393, C12 1.497, C16 1.389
C12: C11 1.497, F13 1.338, F14 1.340, F15 1.343
F13: C12 1.338
F14: C12 1.340
F15: C12 1.343
C16: C11 1.389, C17 1.388, H29 1.080
C17: C8 1.398, C16 1.388, H30 1.082

Double bonds: C2=O3, C6=C7
Aromatic bonds: C8:C9, C8:C17, C9:C10, C10:C11, C11:C16, C16:C17

SMILES: CC(=O)CC/C=C/c1ccc(C(F)(F)F)cc1


C1: at (-0.878, 2.731, -0.153)
S2: at (-1.133, 1.052, 0.327)
O3: at (-2.467, 0.921, 0.835)
O4: at (-0.013, 0.655, 1.132)
C5: at (-1.079, 0.162, -1.224)
S6: at (0.528, 0.283, -2.045)
S7: at (1.355, -1.553, -1.799)
C8: at (1.898, -1.556, -0.081)
C9: at (0.832, -2.033, 0.881)
O10: at (-0.285, -2.368, 0.597)
O11: at (1.322, -2.056, 2.129)
H12: at (-0.884, 3.304, 0.771)
H13: at (-1.692, 3.047, -0.800)
H14: at (0.087, 2.818, -0.645)
H15: at (-1.289, -0.876, -0.967)
H16: at (-1.866, 0.565, -1.860)
H17: at (2.754, -2.228, -0.016)
H18: at (2.221, -0.561, 0.214)
H19: at (0.591, -2.309, 2.707)

Bonds of each atom but hydrogen, with their lengths:
C1: S2 1.765, H12 1.087, H13 1.087, H14 1.087
S2: C1 1.765, O3 1.433, O4 1.435, C5 1.789
O3: S2 1.433
O4: S2 1.435
C5: S2 1.789, S6 1.809, H15 1.090, H16 1.089
S6: C5 1.809, S7 2.029
S7: S6 2.029, C8 1.802
C8: S7 1.802, C9 1.513, H17 1.090, H18 1.087
C9: C8 1.513, O10 1.200, O11 1.341
O10: C9 1.200
O11: C9 1.341, H19 0.966

Double bonds: S2=O3, S2=O4, C9=O10

SMILES: CS(=O)(=O)CSSCC(=O)O


O1: at (-1.544, 0.822, 3.378)
C2: at (-1.901, 1.027, 2.246)
C3: at (-0.961, 0.982, 1.065)
Br4: at (-1.205, 2.697, 0.149)
C5: at (0.482, 0.744, 1.436)
C6: at (1.407, 0.610, 0.225)
C7: at (0.970, -0.460, -0.725)
C8: at (0.372, -0.312, -1.946)
C9: at (0.026, -1.551, -2.555)
C10: at (0.363, -2.622, -1.780)
S11: at (1.101, -2.129, -0.314)
H12: at (-2.950, 1.263, 2.002)
H13: at (-1.321, 0.248, 0.343)
H14: at (0.826, 1.545, 2.090)
H15: at (0.506, -0.176, 2.024)
H16: at (1.437, 1.554, -0.320)
H17: at (2.420, 0.414, 0.581)
H18: at (0.187, 0.657, -2.388)
H19: at (-0.447, -1.642, -3.521)
H20: at (0.227, -3.669, -1.993)

Bonds of each atom but hydrogen, with their lengths:
O1: C2 1.205
C2: O1 1.205, C3 1.510, H12 1.103
C3: C2 1.510, Br4 1.960, C5 1.509, H13 1.091
Br4: C3 1.960
C5: C3 1.509, C6 1.530, H14 1.090, H15 1.092
C6: C5 1.530, C7 1.496, H16 1.090, H17 1.091
C7: C6 1.496, C8 1.368, S11 1.724
C8: C7 1.368, C9 1.423, H18 1.081
C9: C8 1.423, C10 1.364, H19 1.079
C10: C9 1.364, S11 1.714, H20 1.077
S11: C7 1.724, C10 1.714

Double bond: O1=C2
Aromatic bonds: C7:C8, C7:S11, C8:C9, C9:C10, C10:S11

SMILES: O=C[C@@H](Br)CCc1cccs1


C1: at (-1.158, -2.373, 1.355)
N2: at (-1.864, -1.352, 0.617)
C3: at (-3.310, -1.372, 0.655)
C4: at (-1.204, -0.272, 0.170)
C5: at (0.132, -0.029, 0.267)
C6: at (0.660, 1.182, -0.332)
O7: at (-0.052, 2.000, -0.920)
C8: at (2.146, 1.434, -0.223)
B9: at (2.798, 1.943, -1.588)
O10: at (2.071, 2.629, -2.491)
O11: at (4.118, 1.735, -1.875)
H12: at (-0.847, -2.014, 2.339)
H13: at (-1.810, -3.233, 1.482)
H14: at (-0.273, -2.685, 0.803)
H15: at (-3.697, -0.590, 0.007)
H16: at (-3.679, -2.334, 0.302)
H17: at (-3.686, -1.206, 1.667)
H18: at (-1.808, 0.472, -0.336)
H19: at (0.808, -0.699, 0.776)
H20: at (2.264, 2.259, 0.490)
H21: at (2.661, 0.574, 0.205)
H22: at (1.157, 2.690, -2.171)
H23: at (4.569, 1.238, -1.195)

Bonds of each atom but hydrogen, with their lengths:
C1: N2 1.444, H12 1.093, H13 1.087, H14 1.089
N2: C1 1.444, C3 1.447, C4 1.342
C3: N2 1.447, H15 1.087, H16 1.089, H17 1.092
C4: N2 1.342, C5 1.361, H18 1.084
C5: C4 1.361, C6 1.451, H19 1.079
C6: C5 1.451, O7 1.234, C8 1.511
O7: C6 1.234
C8: C6 1.511, B9 1.596, H20 1.097, H21 1.090
B9: C8 1.596, O10 1.347, O11 1.367
O10: B9 1.347, H22 0.970
O11: B9 1.367, H23 0.955

Double bonds: C4=C5, C6=O7

SMILES: CN(C)/C=C/C(=O)CB(O)O